Conformers (calculated, isolated molecules, atoms numbered as in the SMILES, hydrogens last, from a machine-learned potential, ±0.4 kJ/mol):

**C=C[C@@H](CC#N)S/C=C\N**

conformer	shape	energy above the lowest (kJ/mol)
1	C1-C2-C3-C4 121°; C2-C3-C4-C5 56°; C2-C3-S7-C8 176°; C3-S7-C8-C9 98°; C8-C9-N10-H19 159°	0.0
2	C1-C2-C3-C4 126°; C2-C3-C4-C5 -171°; C2-C3-S7-C8 85°; C3-S7-C8-C9 75°; C8-C9-N10-H19 19°	1.3
3	C1-C2-C3-C4 -3°; C2-C3-C4-C5 66°; C2-C3-S7-C8 165°; C3-S7-C8-C9 97°; C8-C9-N10-H19 16°	2.1
4	C1-C2-C3-C4 -12°; C2-C3-C4-C5 -62°; C2-C3-S7-C8 -64°; C3-S7-C8-C9 -103°; C8-C9-N10-H19 -19°	3.6
5	C1-C2-C3-C4 -3°; C2-C3-C4-C5 -172°; C2-C3-S7-C8 87°; C3-S7-C8-C9 74°; C8-C9-N10-H19 162°	5.0

**O=Cc1ccoc1F**

conformer	shape	energy above the lowest (kJ/mol)
1	O1-C2-C3-C4 0°	0.0
2	O1-C2-C3-C4 179°	8.2

**CCO[C@@]12CC[C@@H](P(C)C)[C@@H]1OCSC2**

conformer	shape	energy above the lowest (kJ/mol)
1	C1-C2-O3-C4 -170°; C2-O3-C4-C5 74°; C6-C7-P8-C9 -164°	0.0
2	C1-C2-O3-C4 173°; C2-O3-C4-C5 178°; C6-C7-P8-C9 -168°	6.0
3	C1-C2-O3-C4 -168°; C2-O3-C4-C5 76°; C6-C7-P8-C9 71°	6.1
4	C1-C2-O3-C4 175°; C2-O3-C4-C5 176°; C6-C7-P8-C9 74°	6.1
5	C1-C2-O3-C4 -163°; C2-O3-C4-C5 76°; C6-C7-P8-C9 -55°	7.5

**CCO[C@@]12CC[C@H](P(C)C)[C@@H]1OCSC2**

conformer	shape	energy above the lowest (kJ/mol)
1	C1-C2-O3-C4 -169°; C2-O3-C4-C5 73°; C6-C7-P8-C9 -40°; O3 on C4 equatorial; C5 on C4 axial; C7 on C11 equatorial	0.0
2	C1-C2-O3-C4 163°; C2-O3-C4-C5 178°; C6-C7-P8-C9 -40°; O3 on C4 equatorial; C5 on C4 axial; C7 on C11 equatorial	4.8
3	C1-C2-O3-C4 -171°; C2-O3-C4-C5 75°; C6-C7-P8-C9 164°	7.4
4	C1-C2-O3-C4 69°; C2-O3-C4-C5 35°; C6-C7-P8-C9 78°; O3 on C4 equatorial; C5 on C4 axial; C7 on C11 equatorial	7.8
5	C1-C2-O3-C4 -164°; C2-O3-C4-C5 -161°; C6-C7-P8-C9 -163°; O3 on C4 equatorial; C5 on C4 axial; C7 on C11 equatorial	8.8